Enthalpies of homolysis of NC(C(=O)NCCO)[N+](=O)[O-], computed (gas phase, 298.15 K, machine-learned potential, ±0.5 kcal/mol)

bond,radicals formed,enthalpy of homolysis (kcal/mol)
N-H,NC(C(=O)[N]CCO)[N+](=O)[O-] + hydrogen atom ([H]),110.3
O-H,NC(C(=O)NCC[O])[N+](=O)[O-] + hydrogen atom ([H]),106.9
N-H,[NH]C(C(=O)NCCO)[N+](=O)[O-] + hydrogen atom ([H]),105.9
C-N,NC([C]=O)[N+](=O)[O-] + [NH]CCO,102.6
C-N,[NH]C(=O)C(N)[N+](=O)[O-] + [CH2]CO,101.8
C-O,[CH2]CNC(=O)C(N)[N+](=O)[O-] + hydroxyl radical ([OH]),96.7
C-H,NC(C(=O)N[CH]CO)[N+](=O)[O-] + hydrogen atom ([H]),95.9
C-H,NC(C(=O)NC[CH]O)[N+](=O)[O-] + hydrogen atom ([H]),94.7
C-N,amino radical ([NH2]) + O=C([CH][N+](=O)[O-])NCCO,88.3
C-C,[CH2]NC(=O)C(N)[N+](=O)[O-] + [CH2]O,82.7
C-H,N[C](C(=O)NCCO)[N+](=O)[O-] + hydrogen atom ([H]),76.3
C-C,N[CH][N+](=O)[O-] + O=[C]NCCO,72.6
C-N,N[CH]C(=O)NCCO + O=[N+][O-],49.8